Calculated positions (Å) and forces (eV/Å, ±0.009), distorted molecules. Atoms in the order of the SMILES, hydrogens last

# C=CCSCN(C)C

Energy above the relaxed shape: 1.021 eV

atom x y z Fx Fy Fz
C1 1.051 -1.996 -1.566 0.023 0.323 3.028
C2 1.970 -1.528 -0.623 -1.459 -1.228 -5.828
C3 1.591 -1.118 0.654 1.794 -0.382 4.957
S4 1.747 0.655 1.006 -0.568 -0.408 -0.416
C5 0.376 1.066 -0.054 -0.520 1.545 -1.376
N6 -0.968 0.550 0.345 3.863 0.972 3.105
C7 -1.895 0.736 -0.639 -1.609 -0.921 -3.939
C8 -1.341 1.241 1.593 0.263 1.565 -0.332
H9 -0.003 -2.186 -1.205 1.220 0.321 -0.528
H10 1.280 -2.320 -2.558 0.364 0.048 -0.328
H11 2.966 -1.319 -1.002 0.085 -0.082 0.357
H12 2.357 -1.550 1.391 -0.833 0.464 -0.744
H13 0.658 -1.485 1.045 -0.570 0.051 -0.373
H14 0.442 2.204 -0.176 -0.562 -1.063 0.471
H15 0.595 0.733 -1.090 -0.171 -0.278 0.645
H16 -2.075 1.801 -0.949 -0.001 -0.614 0.229
H17 -1.584 0.124 -1.597 -0.469 1.301 1.633
H18 -2.818 0.248 -0.315 -0.233 0.435 -0.151
H19 -1.485 2.381 1.435 0.054 -1.521 0.011
H20 -0.598 1.161 2.392 0.155 -0.273 -0.504
H21 -2.242 0.831 1.989 -0.825 -0.254 0.082

Bond to hydrogen, length, relaxed length, force on H away from its neighbour:
C1–H9 1.130 1.083 -1.360
C1–H10 1.068 1.080 0.368
C2–H11 1.086 1.083 -0.062
C3–H12 1.147 1.090 -1.209
C3–H13 1.076 1.088 0.341
C5–H14 1.146 1.101 -1.138
C5–H15 1.110 1.089 -0.552
C7–H16 1.124 1.101 -0.645
C7–H17 1.179 1.090 -2.127
C7–H18 1.093 1.088 -0.042
C8–H19 1.160 1.102 -1.503
C8–H20 1.094 1.087 -0.243
C8–H21 1.066 1.088 0.825

# COc1ccc(CC(=O)OC(=O)CBr)cc1

Energy above the relaxed shape: 8.942 eV

atom x y z Fx Fy Fz
C1 -2.619 1.805 2.719 -3.204 -4.012 0.853
O2 -2.467 0.490 2.247 0.308 0.094 0.678
C3 -1.255 0.258 1.738 -2.945 -9.663 -2.457
C4 -0.256 0.965 1.327 -3.780 9.584 4.611
C5 0.879 0.670 0.825 6.937 -3.296 -4.590
C6 0.939 -0.730 0.496 6.619 3.622 -2.074
C7 2.222 -1.223 -0.327 1.243 1.801 2.468
C8 2.133 -1.871 -1.657 -7.411 11.989 4.605
O9 2.660 -2.796 -1.807 5.737 -11.586 -5.151
O10 1.152 -1.064 -2.520 -0.185 -8.514 -1.334
C11 1.129 0.203 -2.599 -16.760 -10.397 -8.351
O12 1.876 0.748 -2.144 18.745 16.642 10.228
C13 -0.164 0.652 -3.226 1.202 2.230 -2.069
Br14 -1.633 0.230 -2.082 -0.238 0.729 0.340
C15 0.085 -1.646 0.966 0.019 -5.913 -4.514
C16 -1.145 -1.289 1.217 -3.500 5.644 5.015
H17 -3.513 1.880 3.268 -1.339 -0.087 0.218
H18 -2.586 2.363 1.938 -0.295 4.139 -4.771
H19 -1.915 2.071 3.329 4.424 1.269 3.601
H20 -0.448 2.044 1.711 0.833 -1.110 -0.968
H21 1.762 1.437 0.487 -2.606 -2.101 0.940
H22 3.023 -0.448 -0.619 -1.599 -0.250 1.079
H23 2.832 -1.874 0.358 -0.833 0.074 -0.836
H24 -0.342 -0.019 -4.021 -0.174 -0.472 -1.094
H25 0.062 1.730 -3.737 -1.346 -2.177 1.855
H26 0.146 -2.738 0.379 0.340 2.389 2.110
H27 -1.978 -1.861 1.572 -0.194 -0.629 -0.392

Bond to hydrogen, length, relaxed length, force on H away from its neighbour:
C1–H17 1.052 1.084 1.246
C1–H18 0.960 1.091 6.274
C1–H19 0.969 1.091 5.831
C4–H20 1.161 1.078 -1.489
C5–H21 1.217 1.081 -3.475
C7–H22 1.152 1.088 -1.553
C7–H23 1.125 1.089 -1.004
C13–H24 1.055 1.084 1.153
C13–H25 1.214 1.083 -2.964
C15–H26 1.241 1.083 -3.083
C16–H27 1.071 1.080 0.357